**Conformers (calculated, isolated molecules, atoms numbered as in the SMILES, hydrogens last, ±0.4 kJ/mol)**

**N#CCCC(=O)OC(=O)CO**

{"conformer": "1", "shape": "C2-C3-C4-C5 -60°; C3-C4-C5-O6 -14°; C4-C5-O7-C8 -149°; C5-O7-C8-O9 -141°; O7-C8-C10-O11 22°", "delta_e_kj_per_mol": 0.0}
{"conformer": "2", "shape": "C2-C3-C4-C5 -179°; C3-C4-C5-O6 -1°; C4-C5-O7-C8 -179°; C5-O7-C8-O9 180°; O7-C8-C10-O11 180°; hydrogen bond O11-H···O9 2.05 Å", "delta_e_kj_per_mol": 4.5}
{"conformer": "3", "shape": "C2-C3-C4-C5 68°; C3-C4-C5-O6 89°; C4-C5-O7-C8 162°; C5-O7-C8-O9 130°; O7-C8-C10-O11 -14°", "delta_e_kj_per_mol": 4.6}
{"conformer": "4", "shape": "C2-C3-C4-C5 179°; C3-C4-C5-O6 2°; C4-C5-O7-C8 -174°; C5-O7-C8-O9 -129°; O7-C8-C10-O11 5°; hydrogen bond O11-H···O6 2.19 Å", "delta_e_kj_per_mol": 5.1}
{"conformer": "5", "shape": "C2-C3-C4-C5 180°; C3-C4-C5-O6 -13°; C4-C5-O7-C8 32°; C5-O7-C8-O9 10°; O7-C8-C10-O11 -179°; hydrogen bond O11-H···O9 2.12 Å", "delta_e_kj_per_mol": 5.4}

**CC(=O)N[C@@H]1CCS1**

{"conformer": "1", "shape": "C1-C2-N4-C5 -176°; C2-N4-C5-C6 -140°", "delta_e_kj_per_mol": 0.0}
{"conformer": "2", "shape": "C1-C2-N4-C5 -178°; C2-N4-C5-C6 -79°", "delta_e_kj_per_mol": 4.9}
{"conformer": "3", "shape": "C1-C2-N4-C5 14°; C2-N4-C5-C6 -163°", "delta_e_kj_per_mol": 6.6}
{"conformer": "4", "shape": "C1-C2-N4-C5 -10°; C2-N4-C5-C6 57°", "delta_e_kj_per_mol": 19.8}